Computed reaction enthalpies from bond strengths (isolated molecules, 298.15 K, bond dissociation enthalpies in kcal/mol, from a machine-learned potential, ±0.4 kcal/mol)

[SiH3]CBr + ClCl → Cl[SiH2]CBr + Cl: ΔH -65.5 kcal/mol
  broken: Si-H in [SiH3]CBr 91.8, Cl-Cl in ClCl 57.8
  formed: Si-Cl in Cl[SiH2]CBr 112.1, H-Cl in Cl 103.0